Calculated electron affinities of radicals (isolated molecules, 298.15 K, from a machine-learned potential, ±0.5 kcal/mol)

| radical | anion | electron affinity (kcal/mol) |
| --- | --- | --- |
| COCCNC(=O)[CH]N | COCCNC(=O)[CH-]N | 23.4 |
| COC(=O)[CH]NC(=O)CCl | COC(=O)[CH-]NC(=O)CCl | 42.3 |
| COC(=O)CNC(=O)[CH]Cl | COC(=O)CNC(=O)[CH-]Cl | 42.7 |
| Cc1ccc([C]2CC2=O)cc1 | Cc1ccc([C-]2CC2=O)cc1 | 49.5 |
| CC(=O)Oc1nc2ccc([O])cc2[nH]1 | CC(=O)Oc1nc2ccc([O-])cc2[nH]1 | 51.5 |
| C#CC(O)[CH]C(=O)O | C#CC(O)[CH-]C(=O)O | 54.3 |
| CP(C)[CH]C(=O)S | CP(C)[CH-]C(=O)S | 55.5 |
| C=Cc1cccc(C(=O)[CH]Br)c1 | C=Cc1cccc(C(=O)[CH-]Br)c1 | 55.9 |
| [CH2]S(=O)(=O)c1nccc(C=O)n1 | [CH2-]S(=O)(=O)c1nccc(C=O)n1 | 59.8 |
| C#CC([O])CC(=O)O | C#CC([O-])CC(=O)O | 60.0 |
| O=C(O)[CH]C1=NCCO1 | O=C(O)[CH-]C1=NCCO1 | 60.6 |
| [CH2]C(=O)Oc1nc2ccc(O)cc2[nH]1 | [CH2-]C(=O)Oc1nc2ccc(O)cc2[nH]1 | 64.4 |
| CP(C)CC(=O)[S] | CP(C)CC(=O)[S-] | 64.8 |
| COCC[N]C(=O)CN | COCC[N-]C(=O)CN | 67.0 |
| COC(=O)C[N]C(=O)CCl | COC(=O)C[N-]C(=O)CCl | 74.9 |
| CC(=O)OC1=Nc2ccc(O)cc2[N]1 | CC(=O)Oc1nc2ccc(O)cc2[n-]1 | 75.8 |
| [O]C(=O)CC1=NCCO1 | O=C([O-])CC1=NCCO1 | 84.3 |
| [C]#CC(O)CC(=O)O | [C-]#CC(O)CC(=O)O | 85.2 |
| C#CC(O)CC([O])=O | C#CC(O)CC(=O)[O-] | 94.2 |
| [O]C(=O)C1(SCc2ccnnc2)CNCNC1 | O=C([O-])C1(SCc2ccnnc2)CNCNC1 | 102.9 |